# Geometry (calculated, isolated molecules, Å, at the energy minimum)

38
C11H17ClFN3O4S
H -5.468 2.201 -2.945
C 1.484 -1.958 0.730
N -4.232 -0.485 0.642
H -1.718 0.720 1.876
O -0.530 0.378 0.209
H 1.763 0.138 0.516
H 0.028 0.735 2.171
H 3.293 -0.227 -2.767
C 0.009 -1.867 1.095
H -0.440 -2.856 1.025
O 4.536 1.036 -1.698
C -0.719 2.514 1.211
C 3.700 -0.780 0.416
H 0.243 2.808 0.795
O -2.144 -1.242 0.470
H 4.253 0.134 0.636
C -0.754 1.030 1.469
N -5.284 0.184 0.221
H 2.597 0.692 -1.404
Cl 2.182 -3.306 1.698
C -3.010 0.199 -1.287
H -2.117 0.200 -1.889
C 3.466 0.132 -1.754
O 3.688 -1.017 -0.989
C 2.291 -0.697 0.978
H -0.114 -1.530 2.124
C -4.159 0.886 -1.649
H -0.873 3.052 2.144
C -0.799 -0.969 0.175
H 2.343 -0.500 2.052
H 1.595 -2.267 -0.306
H -1.503 2.798 0.511
N -5.273 0.873 -0.903
S -4.199 1.815 -3.128
H 4.234 -1.621 0.854
F -0.550 -1.323 -1.122
C -3.117 -0.484 -0.092
H 5.301 0.606 -2.086

Structure: CCO[C@@](F)(C[C@H](Cl)CCOCO)Oc1cc(S)nnn1